Calculated conformers (gas phase, atoms numbered as in the SMILES, hydrogens last, machine-learned potential, ±0.4 kJ/mol)

**CC(=O)N[C@@H]1CCCC[C@H]2NCCC[C@H]21**

conformer: shape | ΔE (kJ/mol)
1: C1-C2-N4-C5 176°; C2-N4-C5-C6 -77°; C9 on C10 axial; C5 on C15 equatorial | 0.00
2: C1-C2-N4-C5 -179°; C2-N4-C5-C6 60°; C9 on C10 equatorial; C5 on C15 axial | 4.00
3: C1-C2-N4-C5 -178°; C2-N4-C5-C6 60°; C9 on C10 axial; C5 on C15 equatorial | 8.27
4: C1-C2-N4-C5 179°; C2-N4-C5-C6 -90°; C9 on C10 axial; C5 on C15 equatorial | 12.33
5: C1-C2-N4-C5 -14°; C2-N4-C5-C6 -81°; C9 on C10 axial; C5 on C15 equatorial | 12.77

**CC(=O)N[C@@H]1CCCCC[C@@](B(O)O)(N(C)CN)N1**

1: C1-C2-N4-C5 2°; C2-N4-C5-C6 -126°; C10-C11-B12-O13 -112°; C11-B12-O13-H35 -179°; C11-B12-O14-H36 9°; hydrogen bond O14-H···N18 1.80 Å | 0.00
2: C1-C2-N4-C5 -174°; C2-N4-C5-C6 -81°; C10-C11-B12-O13 -94°; C11-B12-O13-H35 4°; C11-B12-O14-H36 7°; hydrogen bond O14-H···N15 2.12 Å | 15.61
3: C1-C2-N4-C5 6°; C2-N4-C5-C6 -127°; C10-C11-B12-O13 21°; C11-B12-O13-H35 -180°; C11-B12-O14-H36 180° | 35.00
4: C1-C2-N4-C5 173°; C2-N4-C5-C6 -88°; C10-C11-B12-O13 21°; C11-B12-O13-H35 179°; C11-B12-O14-H36 -179° | 56.21